# Conformers, calculated (isolated molecules, atoms numbered as in the SMILES, hydrogens last, machine-learned potential, ±0.004 eV)

## CC[C@]1(C(=O)O)SCN[C@@](F)(Cl)[C@@H]1C

conformer,shape,energy above the lowest (eV)
1,C1-C2-C3-C4 69°; C2-C3-C4-O5 8°; C3-C4-O6-H20 -179°; C2 on C3 axial; C4 on C3 equatorial; F11 on C10 axial; Cl12 on C10 equatorial; C14 on C13 equatorial,0.000
2,C1-C2-C3-C4 67°; C2-C3-C4-O5 -166°; C3-C4-O6-H20 179°; C2 on C3 axial; C4 on C3 equatorial; F11 on C10 axial; Cl12 on C10 equatorial; C14 on C13 equatorial,0.047
3,C1-C2-C3-C4 -67°; C2-C3-C4-O5 -16°; C3-C4-O6-H20 177°; C2 on C3 axial; C4 on C3 equatorial; F11 on C10 axial; Cl12 on C10 equatorial; C14 on C13 equatorial,0.091
4,C1-C2-C3-C4 -63°; C2-C3-C4-O5 -84°; C3-C4-O6-H20 -178°,0.097
5,C1-C2-C3-C4 52°; C2-C3-C4-O5 -119°; C3-C4-O6-H20 -179°,0.151

## FC(F)(F)C/C=C\c1ccncc1

conformer,shape,energy above the lowest (eV)
1,F1-C2-C5-C6 -178°; C2-C5-C6-C7 -117°; C6-C7-C8-C9 -134°,0.000
2,F1-C2-C5-C6 -60°; C2-C5-C6-C7 -138°; C6-C7-C8-C9 -42°,0.019
3,F1-C2-C5-C6 61°; C2-C5-C6-C7 0°; C6-C7-C8-C9 -93°,0.307

## F[C@H]1C[C@H]2CC[C@H](N[C@@H](OC(F)(F)F)c3cccnn3)C[C@H]2N1

conformer,shape,energy above the lowest (eV)
1,C6-C7-N8-C9 71°; C7-N8-C9-O10 59°; N8-C9-O10-C11 -130°; C9-O10-C11-F12 62°; N8-C9-C15-C16 143°; C3 on C4 equatorial; N8 on C7 equatorial; N23 on C22 axial,0.000
2,C6-C7-N8-C9 150°; C7-N8-C9-O10 64°; N8-C9-O10-C11 -125°; C9-O10-C11-F12 -179°; N8-C9-C15-C16 148°; C3 on C4 equatorial; N8 on C7 equatorial; N23 on C22 axial,0.012
3,C6-C7-N8-C9 72°; C7-N8-C9-O10 -85°; N8-C9-O10-C11 -95°; C9-O10-C11-F12 -64°; N8-C9-C15-C16 -109°; C3 on C4 equatorial; N8 on C7 equatorial; N23 on C22 axial,0.122
4,C6-C7-N8-C9 177°; C7-N8-C9-O10 -170°; N8-C9-O10-C11 -109°; C9-O10-C11-F12 177°; N8-C9-C15-C16 -76°; C3 on C4 equatorial; N8 on C7 equatorial; N23 on C22 axial,0.145
5,C6-C7-N8-C9 74°; C7-N8-C9-O10 60°; N8-C9-O10-C11 79°; C9-O10-C11-F12 -165°; N8-C9-C15-C16 -29°; C3 on C4 equatorial; N8 on C7 equatorial; N23 on C22 axial,0.185

## F[C@H]1C[C@H]2CC[C@@H](N[C@H](OC(F)(F)F)c3cccnn3)C[C@@H]2N1

conformer,shape,energy above the lowest (eV)
1,C6-C7-N8-C9 -161°; C7-N8-C9-O10 -107°; N8-C9-O10-C11 -52°; C9-O10-C11-F12 89°; N8-C9-C15-C16 168°; C3 on C4 equatorial; N8 on C7 axial; N23 on C22 equatorial; hydrogen bond N8-H···N20 2.10 Å,0.000
2,C6-C7-N8-C9 -72°; C7-N8-C9-O10 -63°; N8-C9-O10-C11 141°; C9-O10-C11-F12 57°; N8-C9-C15-C16 81°; C3 on C4 equatorial; N8 on C7 axial; N23 on C22 equatorial,0.039
3,C6-C7-N8-C9 -73°; C7-N8-C9-O10 -59°; N8-C9-O10-C11 127°; C9-O10-C11-F12 -62°; N8-C9-C15-C16 -146°,0.079
4,C6-C7-N8-C9 -153°; C7-N8-C9-O10 -61°; N8-C9-O10-C11 128°; C9-O10-C11-F12 59°; N8-C9-C15-C16 -145°,0.117

## F[C@H]1C[C@H]2CC[C@@H](N[C@@H](OC(F)(F)F)c3cccnn3)C[C@H]2N1

conformer,shape,energy above the lowest (eV)
1,C6-C7-N8-C9 -163°; C7-N8-C9-O10 64°; N8-C9-O10-C11 -134°; C9-O10-C11-F12 63°; N8-C9-C15-C16 -81°,0.000
2,C6-C7-N8-C9 -58°; C7-N8-C9-O10 178°; N8-C9-O10-C11 -149°; C9-O10-C11-F12 64°; N8-C9-C15-C16 -66°,0.087
3,C6-C7-N8-C9 -166°; C7-N8-C9-O10 77°; N8-C9-O10-C11 -142°; C9-O10-C11-F12 64°; N8-C9-C15-C16 -81°,0.119
4,C6-C7-N8-C9 -139°; C7-N8-C9-O10 -68°; N8-C9-O10-C11 -96°; C9-O10-C11-F12 177°; N8-C9-C15-C16 -134°,0.120
5,C6-C7-N8-C9 -79°; C7-N8-C9-O10 63°; N8-C9-O10-C11 82°; C9-O10-C11-F12 -162°; N8-C9-C15-C16 -31°,0.151

## NC(=O)[C@]1(C[C@@H](F)c2c[nH]cn2)C[C@H]2CCCC[C@@H]2C[C@H]1C=O

conformer,shape,energy above the lowest (eV)
1,H24-N1-C2-O3 156°; N1-C2-C4-C5 70°; C2-C4-C5-C6 63°; C4-C5-C6-F7 162°; C5-C6-C8-C9 137°; C2 on C4 axial; C5 on C4 equatorial; C15 on C14 equatorial; C18 on C19 equatorial; C22 on C21 axial; C13 on C14 equatorial; C20 on C19 equatorial,0.000
2,H24-N1-C2-O3 15°; N1-C2-C4-C5 106°; C2-C4-C5-C6 -80°; C4-C5-C6-F7 59°; C5-C6-C8-C9 -110°; C2 on C4 axial; C5 on C4 equatorial; C15 on C14 equatorial; C18 on C19 equatorial; C22 on C21 axial; C13 on C14 equatorial; C20 on C19 equatorial,0.052
3,H24-N1-C2-O3 -172°; N1-C2-C4-C5 -73°; C2-C4-C5-C6 -50°; C4-C5-C6-F7 164°; C5-C6-C8-C9 138°; C2 on C4 axial; C5 on C4 equatorial; C15 on C14 equatorial; C18 on C19 equatorial; C22 on C21 axial; C13 on C14 equatorial; C20 on C19 equatorial,0.075
4,H24-N1-C2-O3 -16°; N1-C2-C4-C5 -76°; C2-C4-C5-C6 -47°; C4-C5-C6-F7 81°; C5-C6-C8-C9 -122°; C2 on C4 axial; C5 on C4 equatorial; C15 on C14 equatorial; C18 on C19 equatorial; C22 on C21 axial; C13 on C14 equatorial; C20 on C19 equatorial,0.087